**Calculated molecules in contact (isolated molecules, best geometry found, against the relaxed molecules far apart, machine-learned potential, ±0.4 kJ/mol)**

pair                                     binding energy (kJ/mol)
C[C@@H]([SiH3])Cl with methanethiol, CS  12
C#CCC(N)=S with acetonitrile, CC#N       34
phenol, Oc1ccccc1 with acrolein, C=CC=O  35

17
C[C@@H]([SiH3])Cl and CS, binding energy 12 kJ/mol
C -0.9118 -1.1236 1.2013
C -0.5671 -1.7433 -0.1408
Si -1.2264 -0.7992 -1.6307
Cl 1.2293 -1.8153 -0.3377
H -1.9943 -1.1355 1.3392
H -0.4540 -1.6846 2.0149
H -0.5730 -0.0896 1.2544
H -0.8911 -2.7826 -0.1759
H -2.6954 -0.6856 -1.5150
H -0.6252 0.5463 -1.6441
H -0.8822 -1.5231 -2.8666
C 1.9101 1.8621 0.1500
S 0.3296 2.6593 0.5305
H 2.6930 2.6003 0.0081
H 1.7578 1.3183 -0.7783
H 2.1878 1.1512 0.9215
H 0.7129 3.2450 1.6691

17
C#CCC(N)=S and CC#N, binding energy 34 kJ/mol
C 2.2455 3.1531 1.4827
C 1.1779 2.8676 1.0010
C -0.0940 2.4597 0.4119
C -0.1967 0.9823 0.0562
N 0.8716 0.2460 0.3243
S -1.5947 0.4115 -0.6224
H 3.1777 3.4296 1.9096
H -0.2863 3.0246 -0.4992
H -0.9141 2.6846 1.0924
H 0.8781 -0.7449 0.1212
H 1.6831 0.6753 0.7391
C -1.6125 -3.3048 -1.1783
C -0.2799 -3.0164 -0.6693
N 0.7723 -2.7629 -0.2644
H -2.1726 -3.8746 -0.4420
H -2.1126 -2.3567 -1.3620
H -1.5428 -3.8742 -2.1008

21
Oc1ccccc1 and C=CC=O, binding energy 35 kJ/mol
O -1.2797 -1.3481 0.5633
C -0.5533 -1.1852 -0.5719
C 0.8342 -1.0519 -0.5601
C 1.5198 -0.8837 -1.7592
C 0.8359 -0.8500 -2.9680
C -0.5497 -0.9876 -2.9698
C -1.2458 -1.1520 -1.7806
H -0.6993 -1.2586 1.3355
H 1.3680 -1.0937 0.3799
H 2.5963 -0.7849 -1.7437
H 1.3737 -0.7252 -3.8962
H -1.0931 -0.9677 -3.9040
H -2.3206 -1.2612 -1.7672
C -0.3066 2.8727 2.2552
C -0.3637 1.5625 1.9992
C 0.2672 0.6231 2.9286
O 0.2739 -0.5852 2.7886
H 0.1983 3.2399 3.1397
H -0.7555 3.6030 1.5991
H -0.8613 1.1552 1.1296
H 0.7615 1.0789 3.8019